Heats of reaction, calculated (isolated molecules, 298.15 K, ±3 kJ/mol)

reaction,type,ΔH (kJ/mol),ΔG (kJ/mol)
CSC1(CCO)CCC1OCCO = CSC1(CC=O)CCC1OCCO + [H][H],loss of hydrogen from the alcohol,83.0,40.2
CSC1(CCO)CCC1OCCO + [H][H] = CCC(CCO)(COCCO)SC,opening of the four-membered ring with hydrogen,-117.9,-86.4
CSC1(CCO)CCC1OCCO + C = CCO + COC1CCC1(CCO)SC,exchange of groups with methane,34.9,20.4
CSC1(CCO)CCC1OCCO + OO = CS(=O)C1(CCO)CCC1OCCO + O,oxidation of the sulfur atom with hydrogen peroxide,-214.0,-210.7
OB(O)CC(O)C(O)Cc1ccccc1 = OB(O)CC=C(O)Cc1ccccc1 + O,loss of water,45.7,-4.7
OB(O)CC(O)C(O)Cc1ccccc1 + C = CC(O)CB(O)O + OCCc1ccccc1,exchange of groups with methane,39.4,27.6
OB(O)CC(O)C(O)Cc1ccccc1 + O[N+](=O)[O-] = O=[N+]([O-])c1ccccc1CC(O)C(O)CB(O)O + O,nitration of the aromatic ring with nitric acid,-112.8,-104.0
OB(O)CC(O)C(O)Cc1ccccc1 + ClCl = OB(O)CC(O)(Cl)C(O)Cc1ccccc1 + Cl,chlorination of a saturated carbon,-135.1,-131.1
CC(CCO)CCCN + ClCl = NCCCC(CCl)CCO + Cl,chlorination of a saturated carbon,-117.4,-116.0
CC(CCO)CCCN = CC(CC=O)CCCN + [H][H],loss of hydrogen from the alcohol,68.2,29.1
CC(CCO)CCCN + C = CCCC(C)CCO + CN,exchange of groups with methane,20.6,7.7
CC(CCO)CCCN + ClCl = CC(CCO)CCC(N)Cl + Cl,chlorination of a saturated carbon,-152.2,-152.5
CC(C)(C)c1cc(C(=O)O)cc(C(=O)O)n1 + C = Cc1cc(C(=O)O)nc(C(C)(C)C)c1 + O=CO,exchange of groups with methane,27.4,15.9
CC(C)(C)c1cc(C(=O)O)cc(C(=O)O)n1 + CO = COC(=O)c1cc(C(=O)O)cc(C(C)(C)C)n1 + O,esterification with methanol,-7.8,-3.4
CC(C)(C)c1cc(C(=O)O)cc(C(=O)O)n1 + CO = COC(=O)c1cc(C(=O)O)nc(C(C)(C)C)c1 + O,esterification with methanol,-21.5,-16.5